**Computed bond strengths (isolated molecules, 298.15 K, some bonds left out, from a machine-learned potential, ±0.4 kcal/mol)**

CN=COc1ccccc1

bond: radicals formed, bond dissociation enthalpy (kcal/mol)
C-O: [CH]=NC + [O]c1ccccc1, 73.1
C-N: [CH3] + [N]=COc1ccccc1, 80.6
C-O: CN=C[O] + [c]1ccccc1, 87.3
C-H: [CH2]N=COc1ccccc1 + [H], 90.7
C-H: CN=[C]Oc1ccccc1 + [H], 100.5
C-H: CN=COc1[c]cccc1 + [H], 112.6
C-H: CN=COc1c[c]ccc1 + [H], 112.7
C-H: CN=COc1cc[c]cc1 + [H], 113.2

CN=CS(C)=O

C-S: [CH]=NC + C[S]=O, 49.5
C-S: CN=C[S]=O + [CH3], 51.1
C-H: [CH2]N=CS(C)=O + [H], 88.0
C-H: CN=[C]S(C)=O + [H], 94.8
C-H: [CH2]S(=O)C=NC + [H], 101.6

CN=CSC

C-N: [CH3] + CSC=[N], 75.3
C-S: [CH]=NC + C[S], 77.0
C-H: [CH2]N=CSC + [H], 87.8
C-H: [CH2]SC=NC + [H], 95.2
C-H: CN=[C]SC + [H], 95.8